## Tautomeric equilibria (computed, gas phase, 298.15 K, ±2 kJ/mol)

tautomer A: tautomer B, ΔH (A to B) (kJ/mol), ΔG (A to B) (kJ/mol)
CC(N=[N+]=[N-])C(N)=O: CC(N=[N+]=[N-])C(=N)O, 54, 56
CC(N=[N+]=[N-])C(N)=O: CC(N=[N+]=[N-])=C(N)O, 88, 86
CC(=O)CC(C)COC(C)=O: CC(=O)OCC(C)C=C(C)O, 33, 34
CC(=O)CC(C)COC(C)=O: C=C(O)OCC(C)C=C(C)O, 160, 161
CC(=O)CC(C)COC(C)=O: C=C(O)OCC(C)CC(C)=O, 111, 114
CC(=O)CC(C)COC(C)=O: C=C(O)CC(C)COC(C)=O, 53, 50